# Reaction enthalpies from bond strengths (computed, gas phase, 298.15 K, bond dissociation enthalpies in kJ/mol, machine-learned potential, ±3 kJ/mol)

COCOC(=O)c1cccc(-c2ccccc2)c1 + ammonia, N -> Nc1cccc(-c2ccccc2)c1 + COCOC=O
Broken: C-C in COCOC(=O)c1cccc(-c2ccccc2)c1 445.1, N-H in ammonia, N 448.6
Formed: C-N in Nc1cccc(-c2ccccc2)c1 435.6, C-H in COCOC=O 407.4
ΔH = 893.7 - 843.0 = 50.7 kJ/mol